Reaction thermochemistry (calculated, gas phase, 298.15 K, ±0.02 eV)

reaction: type; ΔH (eV); ΔG (eV); log10 K
CNC1(NCCl)COCO1 + Cl ⇌ CNC1(NC)COCO1 + ClCl: reverse of the chlorination of a saturated carbon; 1.492; 1.481; -25.0
CNC1(NC)OCOC1Cl + Cl ⇌ CNC1(NC)COCO1 + ClCl: reverse of the chlorination of a saturated carbon; 1.442; 1.441; -24.4
ONC1(NCCl)CN1 + Cl ⇌ CNC1(NO)CN1 + ClCl: reverse of the chlorination of a saturated carbon; 1.477; 1.441; -24.4
CNC1(NO)NC1Cl + Cl ⇌ CNC1(NO)CN1 + ClCl: reverse of the chlorination of a saturated carbon; 1.306; 1.272; -21.5
CCC1(NC)CCCC1 ⇌ CNC12CCCC1CC2 + [H][H]: reverse of the opening of the four-membered ring with hydrogen; 1.298; 0.985; -16.7
CCC1CCCC1NC ⇌ CNC12CCCC1CC2 + [H][H]: reverse of the opening of the four-membered ring with hydrogen; 1.271; 0.993; -16.8
CNC1C(O)C1CO ⇌ CNC1C(O)C1C=O + [H][H]: reverse of the hydrogenation of the C=O bond; 0.621; 0.205; -3.5
CNC1C(O)C1C=NO + O ⇌ CNC1C(O)C1C=O + NO: reverse of the oxime formation; 0.430; 0.374; -6.3